**Calculated reaction enthalpies from bond strengths (gas phase, 298.15 K, bond dissociation enthalpies in kJ/mol, from a machine-learned potential, ±3 kJ/mol)**

NCCS(=O)(=O)NCc1ccccc1 + chlorine (ClCl) → hydrogen chloride (Cl) + NC(Cl)CS(=O)(=O)NCc1ccccc1; broken H-C in NCCS(=O)(=O)NCc1ccccc1 377.0, Cl-Cl in chlorine (ClCl) 242.0; formed H-Cl in hydrogen chloride (Cl) 431.1, C-Cl in NC(Cl)CS(=O)(=O)NCc1ccccc1 329.1; ΔH 619.0 - 760.2 = -141.2 kJ/mol